Calculated effects of one substituent (gas phase, 298.15 K, machine-learned potential, ±0.5 kcal/mol):

Bond dissociation enthalpy

{"substituent": "methoxy", "molecule": "COCC#CCC=O", "product": "[C]#CCOC + [CH2]C=O", "bond_dissociation_enthalpy_kcal_per_mol": 116.2}
{"substituent": "methyl", "molecule": "CCC#CCC=O", "product": "[C]#CCC + [CH2]C=O", "bond_dissociation_enthalpy_kcal_per_mol": 116.2}
{"substituent": "phenyl", "molecule": "O=CCC#CCc1ccccc1", "product": "[CH2]C=O + [C]#CCc1ccccc1", "bond_dissociation_enthalpy_kcal_per_mol": 116.2}
{"substituent": "isopropyl", "molecule": "CC(C)CC#CCC=O", "product": "[C]#CCC(C)C + [CH2]C=O", "bond_dissociation_enthalpy_kcal_per_mol": 116.2}
{"substituent": "methylthio", "molecule": "CSCC#CCC=O", "product": "[C]#CCSC + [CH2]C=O", "bond_dissociation_enthalpy_kcal_per_mol": 116.4}
{"substituent": "formyl", "molecule": "O=CCC#CCC=O", "product": "[CH2]C=O + [C]#CCC=O", "bond_dissociation_enthalpy_kcal_per_mol": 116.6}
{"substituent": "methoxycarbonyl", "molecule": "COC(=O)CC#CCC=O", "product": "[C]#CCC(=O)OC + [CH2]C=O", "bond_dissociation_enthalpy_kcal_per_mol": 117.3}
{"substituent": "nitro", "molecule": "O=CCC#CC[N+](=O)[O-]", "product": "[CH2]C=O + [C]#CC[N+](=O)[O-]", "bond_dissociation_enthalpy_kcal_per_mol": 117.9}

Deprotonation enthalpy

{"substituent": "nitro", "molecule": "O=[N+]([O-])COB(O)O", "product": "O=[N+]([O-])[CH-]OB(O)O", "deprotonation_enthalpy_kcal_per_mol": 343.2}
{"substituent": "acetyl", "molecule": "CC(=O)COB(O)O", "product": "CC(=O)[CH-]OB(O)O", "deprotonation_enthalpy_kcal_per_mol": 346.9}
{"substituent": "carboxy", "molecule": "O=C(O)COB(O)O", "product": "O=C(O)[CH-]OB(O)O", "deprotonation_enthalpy_kcal_per_mol": 355.3}
{"substituent": "methoxycarbonyl", "molecule": "COC(=O)COB(O)O", "product": "COC(=O)[CH-]OB(O)O", "deprotonation_enthalpy_kcal_per_mol": 357.5}
{"substituent": "methylsulfonyl", "molecule": "CS(=O)(=O)COB(O)O", "product": "CS(=O)(=O)[CH-]OB(O)O", "deprotonation_enthalpy_kcal_per_mol": 359.0}
{"substituent": "cyano", "molecule": "N#CCOB(O)O", "product": "N#C[CH-]OB(O)O", "deprotonation_enthalpy_kcal_per_mol": 360.1}
{"substituent": "carbamoyl", "molecule": "NC(=O)COB(O)O", "product": "NC(=O)[CH-]OB(O)O", "deprotonation_enthalpy_kcal_per_mol": 361.3}
{"substituent": "methylsulfinyl", "molecule": "CS(=O)COB(O)O", "product": "CS(=O)[CH-]OB(O)O", "deprotonation_enthalpy_kcal_per_mol": 365.1}

Proton affinity

{"substituent": "nitro", "molecule": "N#Cc1ccnc([N+](=O)[O-])n1", "product": "N#Cc1ccnc([N+](=O)[O-])[nH+]1", "proton_affinity_kcal_per_mol": 188.7}
{"substituent": "fluoro", "molecule": "N#Cc1ccnc(F)n1", "product": "N#Cc1ccnc(F)[nH+]1", "proton_affinity_kcal_per_mol": 190.3}
{"substituent": "vinyl", "molecule": "C=Cc1nccc(C#N)n1", "product": "C=Cc1nccc(C#N)[nH+]1", "proton_affinity_kcal_per_mol": 205.8}
{"substituent": "methylthio", "molecule": "CSc1nccc(C#N)n1", "product": "CSc1nccc(C#N)[nH+]1", "proton_affinity_kcal_per_mol": 206.1}
{"substituent": "ethyl", "molecule": "CCc1nccc(C#N)n1", "product": "CCc1nccc(C#N)[nH+]1", "proton_affinity_kcal_per_mol": 206.1}
{"substituent": "carbamoyl", "molecule": "N#Cc1ccnc(C(N)=O)n1", "product": "N#Cc1ccnc(C(N)=O)[nH+]1", "proton_affinity_kcal_per_mol": 207.3}
{"substituent": "hydroxymethyl", "molecule": "N#Cc1ccnc(CO)n1", "product": "N#Cc1ccnc(CO)[nH+]1", "proton_affinity_kcal_per_mol": 208.3}
{"substituent": "tert-butyl", "molecule": "CC(C)(C)c1nccc(C#N)n1", "product": "CC(C)(C)c1nccc(C#N)[nH+]1", "proton_affinity_kcal_per_mol": 209.7}